Reaction enthalpies from bond strengths, calculated (gas phase, 298.15 K, bond dissociation enthalpies in kJ/mol, ±2 kJ/mol):

CS(=O)(=O)CNCCO + OO (hydrogen peroxide) → OCO + CS(=O)(=O)CNCO: ΔH -258 kJ/mol
  broken: C-C in CS(=O)(=O)CNCCO 337, O-O in OO (hydrogen peroxide) 210
  formed: C-O in OCO 413, C-O in CS(=O)(=O)CNCO 392

CS(=O)(=O)CNCS(C)(=O)=O + CCl (chloromethane) → CNCS(C)(=O)=O + CS(=O)(=O)CCl: ΔH 21 kJ/mol
  broken: N-C in CS(=O)(=O)CNCS(C)(=O)=O 364, C-Cl in CCl (chloromethane) 350
  formed: N-C in CNCS(C)(=O)=O 348, C-Cl in CS(=O)(=O)CCl 345

CSCNCBr + [H][H] (hydrogen) → SCNCBr + C (methane): ΔH -57 kJ/mol
  broken: S-C in CSCNCBr 312, H-H in [H][H] (hydrogen) 435
  formed: S-H in SCNCBr 366, C-H in C (methane) 438

CSCNCC(C)C + O (water) → CSCO + CC(C)CN: ΔH 31 kJ/mol
  broken: C-N in CSCNCC(C)C 318, O-H in O (water) 496
  formed: C-O in CSCO 368, N-H in CC(C)CN 415